Calculated effects of one substituent (gas phase, 298.15 K, machine-learned potential, ±0.02 eV)

Bond dissociation enthalpy

| substituent | molecule | product | bond dissociation enthalpy (eV) |
| --- | --- | --- | --- |
| carbamoyl | NC(=O)C(Br)NC(=O)c1ccccc1 | NC(=O)[C](Br)NC(=O)c1ccccc1 + [H] | 3.910 |
| cyano | N#CC(Br)NC(=O)c1ccccc1 | N#C[C](Br)NC(=O)c1ccccc1 + [H] | 3.912 |
| amino | NC(Br)NC(=O)c1ccccc1 | N[C](Br)NC(=O)c1ccccc1 + [H] | 3.968 |
| nitro | O=C(NC(Br)[N+](=O)[O-])c1ccccc1 | O=C(N[C](Br)[N+](=O)[O-])c1ccccc1 + [H] | 3.990 |
| acetamido | CC(=O)NC(Br)NC(=O)c1ccccc1 | CC(=O)N[C](Br)NC(=O)c1ccccc1 + [H] | 4.118 |
| methyl | CC(Br)NC(=O)c1ccccc1 | C[C](Br)NC(=O)c1ccccc1 + [H] | 4.181 |
| isopropyl | CC(C)C(Br)NC(=O)c1ccccc1 | CC(C)[C](Br)NC(=O)c1ccccc1 + [H] | 4.192 |
| dimethylamino | CN(C)C(Br)NC(=O)c1ccccc1 | CN(C)[C](Br)NC(=O)c1ccccc1 + [H] | 4.289 |

| substituent | molecule | product | bond dissociation enthalpy (eV) |
| --- | --- | --- | --- |
| 2-furyl | CN(C)CC(=N)OCc1ccco1 | CN(C)CC(=N)[O] + [CH2]c1ccco1 | 2.872 |
| 4-methylphenyl | Cc1ccc(COC(=N)CN(C)C)cc1 | [CH2]c1ccc(C)cc1 + CN(C)CC(=N)[O] | 3.039 |
| dimethylamino | CN(C)COC(=N)CN(C)C | [CH2]N(C)C + CN(C)CC(=N)[O] | 3.429 |
| H | COC(=N)CN(C)C | [CH3] + CN(C)CC(=N)[O] | 3.526 |
| bromo | CN(C)CC(=N)OCBr | CN(C)CC(=N)[O] + [CH2]Br | 3.530 |
| amino | CN(C)CC(=N)OCN | CN(C)CC(=N)[O] + [CH2]N | 3.588 |
| allyl | C=CCCOC(=N)CN(C)C | [CH2]CC=C + CN(C)CC(=N)[O] | 3.621 |

Cleavage of the disulfide with hydrogen with [H][H]

| substituent | molecule | product | reaction enthalpy (eV) |
| --- | --- | --- | --- |
| trifluoromethoxy | O=CCSSCOC(F)(F)F | FC(F)(F)OCS + O=CCS | -0.232 |
| fluoromethyl | O=CCSSCCF | FCCS + O=CCS | -0.225 |
| methyl | CCSSCC=O | CCS + O=CCS | -0.203 |
| H | CSSCC=O | CS + O=CCS | -0.198 |
| benzyl | O=CCSSCCc1ccccc1 | O=CCS + SCCc1ccccc1 | -0.180 |
| vinyl | C=CCSSCC=O | C=CCS + O=CCS | -0.167 |
| 4-pyridyl | O=CCSSCc1ccncc1 | O=CCS + SCc1ccncc1 | -0.111 |
| 2-thienyl | O=CCSSCc1cccs1 | O=CCS + SCc1cccs1 | -0.108 |